Proton affinities of O=P(O)(O)Cc1cccs1 (calculated, isolated molecules, 298.15 K, from a machine-learned potential, ±2 kJ/mol):

ion formed: atom, proton affinity (kJ/mol)
- OP(O)(=[OH+])Cc1cccs1: O, 874.1
- O=P(O)([OH2+])Cc1cccs1: O, 728.3